# Acidities (calculated, gas phase, 298.15 K, machine-learned potential, ±0.5 kcal/mol)

## C=CC(CCO)OC(C)=O

| ion formed | atom | deprotonation enthalpy (kcal/mol) |
| --- | --- | --- |
| C=CC(CCO)OC([CH2-])=O | C | 360.7 |
| C=CC(CC[O-])OC(C)=O | O | 368.4 |

## CS(=O)CC(=N)C1CO1

| ion formed | atom | deprotonation enthalpy (kcal/mol) |
| --- | --- | --- |
| CS(=O)[CH-]C(=N)C1CO1 | C | 352.4 |
| [CH2-]S(=O)CC(=N)C1CO1 | C | 367.7 |

## C1COC2CNCC2C1

| ion formed | atom | deprotonation enthalpy (kcal/mol) |
| --- | --- | --- |
| C1COC2C[N-]CC2C1 | N | 392.1 |

## NNc1cncnn1

| ion formed | atom | deprotonation enthalpy (kcal/mol) |
| --- | --- | --- |
| N[N-]c1cncnn1 | N | 344.0 |
| [NH-]Nc1cncnn1 | N | 366.0 |

## CC(=O)Oc1cc(Br)[nH]n1

| ion formed | atom | deprotonation enthalpy (kcal/mol) |
| --- | --- | --- |
| CC(=O)Oc1cc(Br)[n-]n1 | N | 333.4 |
| [CH2-]C(=O)Oc1cc(Br)[nH]n1 | C | 360.2 |